# Reaction enthalpies from bond strengths, computed (isolated molecules, 298.15 K, bond dissociation enthalpies in kcal/mol, ±0.5 kcal/mol)

Nc1cc(Cl)no1 + ammonia (N) -> hydrazine (NN) + Clc1ccon1; broken N-C in Nc1cc(Cl)no1 113.4, N-H in ammonia (N) 107.2; formed N-N in hydrazine (NN) 65.4, C-H in Clc1ccon1 118.8; ΔH 220.6 - 184.2 = 36.4 kcal/mol

Nc1ccno1 + chloromethane (CCl) -> methane (C) + Nc1oncc1Cl; broken H-C in Nc1ccno1 121.9, C-Cl in chloromethane (CCl) 83.6; formed H-C in methane (C) 104.7, C-Cl in Nc1oncc1Cl 102.0; ΔH 205.5 - 206.7 = -1.2 kcal/mol